Conformers, computed (gas phase, atoms numbered as in the SMILES, hydrogens last, from a machine-learned potential, ±0.1 kcal/mol)

C#C[C@@]1(Cl)CCC[C@@H](/C=N\O)[C@@H]1N:

conformer: shape | ΔE (kcal/mol)
1: C7-C8-C9-N10 -79°; C9-N10-O11-H23 -177°; C8-C12-N13-H25 179°; C2 on C3 equatorial; Cl4 on C3 axial; C9 on C8 equatorial; N13 on C12 equatorial | 0.00
2: C7-C8-C9-N10 63°; C9-N10-O11-H23 179°; C8-C12-N13-H25 -71°; C2 on C3 equatorial; Cl4 on C3 axial; C9 on C8 equatorial; N13 on C12 equatorial | 2.34
3: C7-C8-C9-N10 -136°; C9-N10-O11-H23 177°; C8-C12-N13-H25 -56°; C2 on C3 equatorial; Cl4 on C3 axial; C9 on C8 equatorial; N13 on C12 equatorial | 2.40
4: C7-C8-C9-N10 -156°; C9-N10-O11-H23 179°; C8-C12-N13-H25 178°; C2 on C3 axial; Cl4 on C3 equatorial; C9 on C8 axial; N13 on C12 axial | 3.12
5: C7-C8-C9-N10 -92°; C9-N10-O11-H23 -178°; C8-C12-N13-H25 175°; C2 on C3 equatorial; Cl4 on C3 axial; C9 on C8 equatorial; N13 on C12 equatorial | 3.22

C#C[C@@]1(Cl)CCC[C@H](/C=N/O)[C@@H]1N:

1: C7-C8-C9-N10 -9°; C9-N10-O11-H23 -179°; C8-C12-N13-H25 171°; C2 on C3 axial; Cl4 on C3 equatorial; C9 on C8 equatorial; N13 on C12 axial | 0.00
2: C7-C8-C9-N10 114°; C9-N10-O11-H23 -180°; C8-C12-N13-H25 174°; C2 on C3 axial; Cl4 on C3 equatorial; C9 on C8 equatorial; N13 on C12 axial | 0.44
3: C7-C8-C9-N10 129°; C9-N10-O11-H23 179°; C8-C12-N13-H25 -178°; C2 on C3 axial; Cl4 on C3 equatorial; C9 on C8 equatorial; N13 on C12 axial | 0.58
4: C7-C8-C9-N10 10°; C9-N10-O11-H23 179°; C8-C12-N13-H25 167°; C2 on C3 equatorial; Cl4 on C3 axial; C9 on C8 axial; N13 on C12 equatorial | 1.40
5: C7-C8-C9-N10 133°; C9-N10-O11-H23 180°; C8-C12-N13-H25 -59°; C2 on C3 equatorial; Cl4 on C3 axial; C9 on C8 axial; N13 on C12 equatorial | 1.96